**Calculated conformers (gas phase, atoms numbered as in the SMILES, hydrogens last, ±0.004 eV)**

**CC(=O)O/C=C\N=[N+]=[N-]**

conformer: shape, energy above the lowest (eV)
- 1: C1-C2-O4-C5 180°; C2-O4-C5-C6 -178°; C5-C6-N7-N8 -1°, 0.000
- 2: C1-C2-O4-C5 179°; C2-O4-C5-C6 178°; C5-C6-N7-N8 180°, 0.015

**C[Si](C)(C)[C@H](Br)CC[C@H]1CO1**

- 1: C1-Si2-C5-Br6 64°; Si2-C5-C7-C8 -174°; C5-C7-C8-C9 177°; C7-C8-C9-C10 -140°, 0.000
- 2: C1-Si2-C5-Br6 66°; Si2-C5-C7-C8 -171°; C5-C7-C8-C9 69°; C7-C8-C9-C10 -146°, 0.011
- 3: C1-Si2-C5-Br6 -176°; Si2-C5-C7-C8 -173°; C5-C7-C8-C9 180°; C7-C8-C9-C10 96°, 0.037
- 4: C1-Si2-C5-Br6 171°; Si2-C5-C7-C8 57°; C5-C7-C8-C9 176°; C7-C8-C9-C10 -143°, 0.066
- 5: C1-Si2-C5-Br6 171°; Si2-C5-C7-C8 55°; C5-C7-C8-C9 174°; C7-C8-C9-C10 91°, 0.068

**C[Si](C)(C)[C@H](Br)CC[C@@H]1CO1**

- 1: C1-Si2-C5-Br6 66°; Si2-C5-C7-C8 -175°; C5-C7-C8-C9 60°; C7-C8-C9-C10 -98°, 0.000
- 2: C1-Si2-C5-Br6 -58°; Si2-C5-C7-C8 -174°; C5-C7-C8-C9 179°; C7-C8-C9-C10 141°, 0.008
- 3: C1-Si2-C5-Br6 171°; Si2-C5-C7-C8 58°; C5-C7-C8-C9 180°; C7-C8-C9-C10 143°, 0.021
- 4: C1-Si2-C5-Br6 -57°; Si2-C5-C7-C8 -172°; C5-C7-C8-C9 -178°; C7-C8-C9-C10 -92°, 0.028
- 5: C1-Si2-C5-Br6 61°; Si2-C5-C7-C8 -74°; C5-C7-C8-C9 -61°; C7-C8-C9-C10 151°, 0.030

**C#C[C@H](C=C)OC/C=C\C(C)=O**

- 1: C2-C3-C4-C5 5°; C2-C3-O6-C7 -67°; C3-O6-C7-C8 -179°; O6-C7-C8-C9 179°; C8-C9-C10-C11 180°, 0.000
- 2: C2-C3-C4-C5 1°; C2-C3-O6-C7 62°; C3-O6-C7-C8 -179°; O6-C7-C8-C9 -179°; C8-C9-C10-C11 179°, 0.009
- 3: C2-C3-C4-C5 -126°; C2-C3-O6-C7 -67°; C3-O6-C7-C8 -180°; O6-C7-C8-C9 177°; C8-C9-C10-C11 -179°, 0.013

**O=S(=O)(c1cc[nH]n1)[C@H]1OCSC[C@H]1Oc1ccccc1Cl**

- 1: O1-S2-C4-C5 -123°; O1-S2-C9-O10 39°; C13-C14-O15-C16 -154°; C14-O15-C16-C17 -8°; S2 on C9 axial; O15 on C14 equatorial, 0.000
- 2: O1-S2-C4-C5 1°; O1-S2-C9-O10 -70°; C13-C14-O15-C16 -148°; C14-O15-C16-C17 -110°; S2 on C9 axial; O15 on C14 equatorial, 0.070
- 3: O1-S2-C4-C5 -163°; O1-S2-C9-O10 -173°; C13-C14-O15-C16 -76°; C14-O15-C16-C17 -12°; S2 on C9 equatorial; O15 on C14 axial, 0.084
- 4: O1-S2-C4-C5 -125°; O1-S2-C9-O10 37°; C13-C14-O15-C16 -86°; C14-O15-C16-C17 102°; S2 on C9 axial; O15 on C14 equatorial, 0.096
- 5: O1-S2-C4-C5 -152°; O1-S2-C9-O10 -73°; C13-C14-O15-C16 -164°; C14-O15-C16-C17 12°; S2 on C9 axial; O15 on C14 equatorial, 0.112

**O=S(=O)(c1cc[nH]n1)[C@H]1OCSC[C@@H]1Oc1ccccc1Cl**

- 1: O1-S2-C4-C5 -2°; O1-S2-C9-O10 -59°; C13-C14-O15-C16 66°; C14-O15-C16-C17 -106°, 0.000
- 2: O1-S2-C4-C5 -151°; O1-S2-C9-O10 -68°; C13-C14-O15-C16 67°; C14-O15-C16-C17 -105°; S2 on C9 axial; O15 on C14 axial, 0.014
- 3: O1-S2-C4-C5 -153°; O1-S2-C9-O10 -66°; C13-C14-O15-C16 165°; C14-O15-C16-C17 107°; S2 on C9 axial; O15 on C14 axial, 0.018
- 4: O1-S2-C4-C5 -1°; O1-S2-C9-O10 -60°; C13-C14-O15-C16 167°; C14-O15-C16-C17 -60°, 0.028
- 5: O1-S2-C4-C5 138°; O1-S2-C9-O10 152°; C13-C14-O15-C16 87°; C14-O15-C16-C17 66°; S2 on C9 equatorial; O15 on C14 equatorial, 0.044